## Tautomeric equilibria (computed, isolated molecules, 298.15 K, ±0.3 kcal/mol)

| tautomer A | tautomer B | ΔH (A to B) (kcal/mol) | ΔG (A to B) (kcal/mol) |
| --- | --- | --- | --- |
| CCC(=O)C(O)S | CC=C(O)C(O)S | 11.3 | 11.4 |
| CCC(=O)C(O)S | CCC(O)C(=O)S | -4.4 | -3.9 |
| CCC(=O)C(O)S | CCC(O)=C(O)S | 8.8 | 8.9 |
| CCC(=O)C(O)S | CCC(O)C(O)=S | -0.6 | 0.1 |